Computed positions (Å), relaxed molecules. Atoms in no particular order

atom  x (Å)   y (Å)   z (Å)
H1    -4.013  -0.218  0.131
O2    0.115   -0.162  2.058
C3    2.328   0.285   3.341
H4    -4.348  -1.089  -1.383
C5    2.198   0.834   -1.993
O6    -2.416  -0.555  -1.145
C7    1.085   0.606   -2.791
C8    1.039   0.306   -0.094
H9    2.113   -0.740  3.634
N10   2.183   0.687   -0.672
H11   -1.284  -1.307  0.407
C12   -0.096  0.210   -2.186
H13   3.339   0.559   3.615
C14   -3.637  -0.967  -0.573
H15   -0.986  0.020   -2.766
H16   -3.523  -1.917  -0.044
H17   -1.758  0.372   0.578
O18   2.273   0.417   1.917
C19   -1.433  -0.378  -0.150
H20   1.144   0.736   -3.862
C21   1.076   0.159   1.395
C22   -0.146  0.051   -0.802
H23   1.607   0.947   3.811
H24   3.140   1.144   -2.427

SMILES: COCc1cccnc1C(=O)OC

atom  x (Å)   y (Å)   z (Å)
H1    3.710   1.069   0.179
H2    0.471   -1.519  -0.501
H3    -1.505  -2.905  -0.267
H4    -1.889  0.093   3.044
C5    1.973   0.841   -1.171
O6    -2.719  -1.405  -0.844
C7    -0.433  -0.979  -0.232
S8    -0.343  -0.922  1.597
H9    -1.662  1.098   1.600
H10   0.296   2.074   -1.736
C11   -1.796  0.081   1.961
O12   2.411   -0.405  -0.626
H13   2.559   1.166   -2.024
H14   -2.692  -0.354  1.526
H15   -1.506  0.749   -1.021
C16   -0.504  0.368   -0.870
C17   -1.646  -1.835  -0.494
C18   2.668   0.784   0.123
H19   2.079   0.877   1.027
C20   0.524   1.121   -1.273

SMILES: CS[C@@H](C=O)/C=C\[C@H]1CO1

atom  x (Å)   y (Å)   z (Å)
H1    2.686   -1.994  4.368
H2    1.101   1.009   1.396
H3    2.024   -0.180  0.486
H4    0.247   -1.878  0.931
H5    -2.402  2.327   -1.553
C6    0.398   -1.021  1.589
C7    2.033   -1.718  3.579
C8    -1.597  1.607   -1.576
C9    -1.322  0.913   -2.746
C10   -0.923  -0.627  2.101
C11   1.279   -1.414  2.690
H12   -0.092  -0.541  -3.724
Cl13  -2.275  1.214   -4.159
C14   1.016   0.130   0.757
N15   -1.957  -0.281  2.485
C16   -0.293  -0.016  -2.803
C17   0.210   0.432   -0.475
H18   -1.045  1.896   0.469
H19   1.274   -0.969  -1.706
C20   0.466   -0.250  -1.664
C21   -0.828  1.362   -0.445

SMILES: C#C[C@@H](C#N)Cc1ccc(Cl)cc1